Electron affinities of radicals, computed (isolated molecules, 298.15 K, from a machine-learned potential, ±0.4 kcal/mol)

radical: anion | electron affinity (kcal/mol)
CN(C=C[NH])CO: CN(C=C[NH-])CO | 26.4